Computed electron affinities of radicals (gas phase, 298.15 K, ±1.8 kJ/mol):

radical: anion, electron affinity (kJ/mol)
- CC(=O)OCC[NH]: CC(=O)OCC[NH-], 106.7
- [CH2]C(=O)OCN: [CH2-]C(=O)OCN, 168.6
- [CH2]C(=O)OCCN: [CH2-]C(=O)OCCN, 179.3
- [CH2]C(=O)OCP(C)C: [CH2-]C(=O)OCP(C)C, 190.6
- [CH2]C(=O)OCF: [CH2-]C(=O)OCF, 205.5
- [CH2]C(=O)OCC(F)F: [CH2-]C(=O)OCC(F)F, 207.4
- [CH2]C(=O)OCC(F)(F)F: [CH2-]C(=O)OCC(F)(F)F, 211.8